Bonds broken and formed, calculated (gas phase, 298.15 K, bond dissociation enthalpies in kcal/mol, machine-learned potential, ±0.6 kcal/mol)

NCCC(=O)OP(=O)(O)O + F → NF + CCC(=O)OP(=O)(O)O: ΔH 52.1 kcal/mol
  broken: N-C in NCCC(=O)OP(=O)(O)O 87.7, F-H in F 136.3
  formed: N-F in NF 69.7, C-H in CCC(=O)OP(=O)(O)O 102.2

CC(CS(C)(=O)=O)c1ccc(C(=O)CC(N)=O)nn1 + [H][H] → CS(=O)(=O)CCc1ccc(C(=O)CC(N)=O)nn1 + C: ΔH -11.0 kcal/mol
  broken: C-C in CC(CS(C)(=O)=O)c1ccc(C(=O)CC(N)=O)nn1 77.4, H-H in [H][H] 104.1
  formed: C-H in CS(=O)(=O)CCc1ccc(C(=O)CC(N)=O)nn1 87.8, C-H in C 104.7